## Bond lengths and angles (computed, gas phase, atoms numbered as in the SMILES, hydrogens last)

### CP(C)[C@@H](O)N(N)c1oncc1C(F)(F)F

bond: length (Å)
- C1-P2: 1.837
- P2-C3: 1.834
- P2-C4: 1.870
- C4-O5: 1.398
- C4-N6: 1.460
- N6-N7: 1.398
- N6-C8: 1.346
- C8:O9: 1.337
- O9:N10: 1.420
- N10:C11: 1.300
- C11:C12: 1.417
- C12-C13: 1.474
- C13-F14: 1.348
- C13-F15: 1.334
- C13-F16: 1.349
- C12:C8: 1.380

angle: value (degrees)
- C1-P2-C3: 99.8
- C1-P2-C4: 98.4
- C3-P2-C4: 97.0
- P2-C4-O5: 110.7
- P2-C4-N6: 110.7
- O5-C4-N6: 110.0
- C4-N6-N7: 114.8
- C4-N6-C8: 123.6
- N7-N6-C8: 121.4
- N6-C8-O9: 116.6
- N6-C8-C12: 133.9
- O9-C8-C12: 109.5
- C8-O9-N10: 109.4
- O9-N10-C11: 104.6

### C=C[C@@H](COC)N/C=C/CN

bond: length (Å)
- C1=C2: 1.331
- C2-C3: 1.501
- C3-C4: 1.531
- C4-O5: 1.412
- O5-C6: 1.413
- C3-N7: 1.446
- N7-C8: 1.388
- C8=C9: 1.340
- C9-C10: 1.494
- C10-N11: 1.466

angle: value (degrees)
- C1-C2-C3: 124.0
- C2-C3-C4: 108.3
- C2-C3-N7: 112.1
- C4-C3-N7: 107.8
- C3-C4-O5: 113.3
- C4-O5-C6: 112.8
- C3-N7-C8: 119.5
- N7-C8-C9: 127.2
- C8-C9-C10: 121.8
- C9-C10-N11: 110.2

### OCc1ccc(NC[C@@H]2CN[C@H]3CC[C@H]3C2)cc1

bond: length (Å)
- O1-C2: 1.427
- C2-C3: 1.499
- C3:C4: 1.392
- C4:C5: 1.389
- C5:C6: 1.400
- C6-N7: 1.389
- N7-C8: 1.450
- C8-C9: 1.519
- C9-C10: 1.523
- C10-N11: 1.455
- N11-C12: 1.456
- C12-C13: 1.542
- C13-C14: 1.547
- C14-C15: 1.547
- C15-C16: 1.518
- C6:C17: 1.401
- C17:C18: 1.386
- C18:C3: 1.395
- C16-C9: 1.526
- C15-C12: 1.547

angle: value (degrees)
- O1-C2-C3: 112.7
- C2-C3-C4: 121.1
- C2-C3-C18: 121.0
- C4-C3-C18: 117.9
- C3-C4-C5: 121.6
- C4-C5-C6: 120.3
- C5-C6-N7: 122.2
- C5-C6-C17: 118.4
- N7-C6-C17: 119.5
- C6-N7-C8: 120.6
- N7-C8-C9: 110.6
- C8-C9-C10: 112.0
- C8-C9-C16: 110.4
- C10-C9-C16: 109.1

### C#CC[C@@H](O)C(O)O

bond: length (Å)
- C1#C2: 1.205
- C2-C3: 1.461
- C3-C4: 1.527
- C4-O5: 1.417
- C4-C6: 1.522
- C6-O7: 1.415
- C6-O8: 1.394

angle: value (degrees)
- C1-C2-C3: 177.9
- C2-C3-C4: 111.9
- C3-C4-O5: 111.1
- C3-C4-C6: 112.9
- O5-C4-C6: 108.4
- C4-C6-O7: 105.4
- C4-C6-O8: 111.0
- O7-C6-O8: 111.4

### CN(C)/C=C/Cc1ccc(N)cc1

bond: length (Å)
- C1-N2: 1.450
- N2-C3: 1.444
- N2-C4: 1.390
- C4=C5: 1.341
- C5-C6: 1.500
- C6-C7: 1.511
- C7:C8: 1.395
- C8:C9: 1.387
- C9:C10: 1.397
- C10-N11: 1.401
- C10:C12: 1.393
- C12:C13: 1.391
- C13:C7: 1.392

angle: value (degrees)
- C1-N2-C3: 113.5
- C1-N2-C4: 114.4
- C3-N2-C4: 116.0
- N2-C4-C5: 127.4
- C4-C5-C6: 122.4
- C5-C6-C7: 113.1
- C6-C7-C8: 120.9
- C6-C7-C13: 121.4
- C8-C7-C13: 117.7
- C7-C8-C9: 121.4
- C8-C9-C10: 120.5
- C9-C10-N11: 120.6
- C9-C10-C12: 118.5
- N11-C10-C12: 120.8

### C=CCCN(C=O)CP(C)C

bond: length (Å)
- C1=C2: 1.332
- C2-C3: 1.495
- C3-C4: 1.532
- C4-N5: 1.449
- N5-C6: 1.355
- C6=O7: 1.216
- N5-C8: 1.450
- C8-P9: 1.857
- P9-C10: 1.833
- P9-C11: 1.836

angle: value (degrees)
- C1-C2-C3: 124.4
- C2-C3-C4: 111.9
- C3-C4-N5: 113.1
- C4-N5-C6: 121.4
- C4-N5-C8: 118.9
- C6-N5-C8: 119.6
- N5-C6-O7: 125.3
- N5-C8-P9: 111.7
- C8-P9-C10: 98.7
- C8-P9-C11: 97.4
- C10-P9-C11: 99.8